## Calculated geometry (isolated molecules, Å, at the energy minimum)

44
C14H21N5O4
C -0.92 0.45 -0.60
H 3.59 -0.39 0.47
H -0.16 2.73 -2.68
C -1.06 -1.95 0.39
H 0.04 -3.61 -0.50
H -0.13 -0.86 2.03
N 1.39 -1.09 -1.94
O 1.64 1.28 2.52
C -0.01 -3.06 0.44
H 0.56 -3.06 -4.30
H -0.65 4.96 1.75
C 0.02 2.69 -0.47
C 3.39 0.06 1.44
H -1.86 -0.52 1.85
N 1.34 0.73 0.34
H 0.28 3.46 2.01
C 0.04 1.33 0.27
H 3.42 -0.70 2.21
O -0.72 3.68 0.19
H -2.38 -3.03 -0.93
C -0.00 4.23 1.29
H 0.91 4.72 0.94
H -0.33 1.46 1.28
H -1.69 2.82 -1.77
C -1.09 -1.29 1.77
C 0.68 -2.41 -3.46
C -2.33 0.70 -0.17
C -0.69 2.38 -1.80
H -2.70 -3.28 0.79
C 0.15 -1.39 -1.69
N 1.73 -1.75 -3.12
H 1.05 3.01 -0.63
O -0.37 -2.23 -2.63
H -0.28 -3.76 1.22
C 2.05 0.75 1.50
H 1.71 0.24 -0.46
H 0.98 -2.65 0.66
N -3.42 0.95 0.11
H -3.19 -1.78 0.02
N -0.64 -0.96 -0.66
H -1.33 -2.05 2.50
C -2.42 -2.54 0.04
O -0.77 0.96 -1.90
H 4.17 0.79 1.66
SMILES: CO[C@@H]1CO[C@@](C#N)(N(c2nnco2)C(C)(C)C)[C@H]1NC(C)=O

12
C3H5NO2S
C 0.76 -2.21 -0.88
O -1.16 3.23 1.33
C -0.17 0.11 0.15
H 0.62 -3.29 -0.92
N -0.48 2.43 0.70
H -1.72 0.89 1.44
H 0.67 0.43 -0.45
H 1.74 -1.99 -0.47
S -0.54 -1.57 0.19
H 0.66 -1.80 -1.88
C -0.87 1.04 0.80
O 0.49 2.73 -0.00
SMILES: CS/C=C/[N+](=O)[O-]

18
C6H9FO2
H -0.24 -2.94 -1.78
F 0.01 0.25 2.76
H -0.61 -0.47 -2.03
C 0.10 -0.81 -1.29
O 1.26 -1.43 -1.85
H -1.52 -0.47 0.76
H -0.14 2.03 1.84
O 0.59 2.47 -0.60
H -1.65 1.32 2.44
H 2.00 1.16 -1.17
C 0.35 0.12 -0.13
C 0.31 -2.25 -1.15
C 1.04 1.36 -0.67
C -0.71 1.11 1.94
H 1.05 -0.37 0.54
H 0.66 -2.64 -0.20
H -1.56 1.12 -0.00
C -0.95 0.45 0.60
SMILES: O=C[C@@H](CCF)[C@@H]1CO1

22
C10H8FNO2
H 2.03 -1.48 3.56
C 0.30 -0.19 -0.92
O -1.83 1.33 -4.06
C -1.97 1.38 -0.52
H -2.85 1.99 -0.39
C -0.39 0.31 -2.01
C 0.59 -0.44 1.57
N -2.25 1.62 -2.95
H 1.11 -2.57 0.73
H -1.61 1.08 1.57
C 1.23 -1.79 1.47
O -3.23 2.31 -2.73
H 0.15 -0.15 2.52
C -1.51 1.09 -1.79
C -1.27 0.87 0.57
H -0.07 0.11 -3.02
H 1.18 -0.80 -1.08
C 2.26 -1.62 2.51
C -0.13 0.08 0.38
F 3.38 -2.39 2.35
H 2.78 -0.16 0.78
C 2.08 -0.56 1.49
SMILES: O=[N+]([O-])c1ccc([C@@H]2[C@H]3[C@H](F)[C@@H]23)cc1

32
C12H15ClO3S
C -0.27 0.94 -0.59
H -3.96 -0.33 -0.04
C 0.04 2.45 1.32
H -3.21 -1.74 -0.80
C 2.92 0.03 2.10
H 3.36 -1.73 0.92
H -1.87 -0.23 -2.28
H 0.51 -3.33 0.46
S 1.42 -1.85 -1.13
H -0.75 2.22 2.03
C 2.72 -0.87 1.05
C 0.88 0.48 0.27
H 2.25 1.82 3.08
C -2.35 0.15 -1.37
H -4.28 -0.69 -1.75
O 2.60 -2.65 -1.23
H -1.55 2.67 -0.19
Cl 0.41 3.50 -1.16
C 0.14 -2.85 -0.44
C 1.69 -0.64 0.14
C -0.51 2.38 -0.11
O 0.89 -1.19 -2.29
H -2.66 1.18 -1.56
H 0.44 3.43 1.56
H 3.73 -0.14 2.80
C -3.52 -0.71 -0.97
H -0.72 -2.21 -0.24
H -0.09 -3.60 -1.20
C 2.09 1.13 2.26
H -0.03 0.90 -1.65
O -1.39 0.12 -0.31
C 1.07 1.35 1.34
SMILES: CCO[C@@H]1c2c(cccc2S(C)(=O)=O)C[C@H]1Cl